Conformers of CC(C)[C@@H]1c2cc[nH]c2O[C@@H]1C(=O)C[C@H](S)C(C)(C)c1nn[nH]n1 (calculated, isolated molecules, atoms numbered as in the SMILES, hydrogens last, ±0.4 kJ/mol)

conformer: shape | relative energy (kJ/mol)
1: C1-C2-C4-C5 -51°; O10-C11-C12-O13 147°; C11-C12-C14-C15 -151°; C12-C14-C15-S16 -81°; C14-C15-S16-H40 62° | 0.00
2: C1-C2-C4-C5 53°; O10-C11-C12-O13 -172°; C11-C12-C14-C15 167°; C12-C14-C15-S16 -77°; C14-C15-S16-H40 -66° | 17.08
3: C1-C2-C4-C5 54°; O10-C11-C12-O13 -170°; C11-C12-C14-C15 60°; C12-C14-C15-S16 -145°; C14-C15-S16-H40 68° | 18.29
4: C1-C2-C4-C5 -75°; O10-C11-C12-O13 167°; C11-C12-C14-C15 107°; C12-C14-C15-S16 66°; C14-C15-S16-H40 -38° | 18.49
5: C1-C2-C4-C5 -75°; O10-C11-C12-O13 -17°; C11-C12-C14-C15 167°; C12-C14-C15-S16 -75°; C14-C15-S16-H40 -64° | 21.48